## Bond strengths (calculated, isolated molecules, 298.15 K, ±1.8 kJ/mol)

### CC(C)N[N+](=O)[O-]

{"bond": "C-H", "radicals_formed": "[CH2]C(C)N[N+](=O)[O-] + hydrogen atom, [H]", "bond_dissociation_enthalpy_kj_per_mol": 429}
{"bond": "N-H", "radicals_formed": "CC(C)[N][N+](=O)[O-] + hydrogen atom, [H]", "bond_dissociation_enthalpy_kj_per_mol": 419}
{"bond": "C-H", "radicals_formed": "C[C](C)N[N+](=O)[O-] + hydrogen atom, [H]", "bond_dissociation_enthalpy_kj_per_mol": 401}
{"bond": "C-N", "radicals_formed": "isopropyl radical, C[CH]C + [NH][N+](=O)[O-]", "bond_dissociation_enthalpy_kj_per_mol": 382}
{"bond": "C-C", "radicals_formed": "methyl radical, [CH3] + C[CH]N[N+](=O)[O-]", "bond_dissociation_enthalpy_kj_per_mol": 354}
{"bond": "N-N", "radicals_formed": "CC(C)[NH] + O=[N+][O-]", "bond_dissociation_enthalpy_kj_per_mol": 216}

### CC(C)OP(=O)(O)O

{"bond": "O-P", "radicals_formed": "CC(C)O[P](=O)O + hydroxyl radical, [OH]", "bond_dissociation_enthalpy_kj_per_mol": 520}
{"bond": "O-P", "radicals_formed": "CC(C)[O] + O=[P](O)O", "bond_dissociation_enthalpy_kj_per_mol": 480}
{"bond": "O-H", "radicals_formed": "CC(C)OP([O])(=O)O + hydrogen atom, [H]", "bond_dissociation_enthalpy_kj_per_mol": 476}
{"bond": "C-H", "radicals_formed": "[CH2]C(C)OP(=O)(O)O + hydrogen atom, [H]", "bond_dissociation_enthalpy_kj_per_mol": 432}
{"bond": "C-H", "radicals_formed": "C[C](C)OP(=O)(O)O + hydrogen atom, [H]", "bond_dissociation_enthalpy_kj_per_mol": 409}
{"bond": "C-O", "radicals_formed": "isopropyl radical, C[CH]C + [O]P(=O)(O)O", "bond_dissociation_enthalpy_kj_per_mol": 399}
{"bond": "C-C", "radicals_formed": "methyl radical, [CH3] + C[CH]OP(=O)(O)O", "bond_dissociation_enthalpy_kj_per_mol": 379}

### CC(C)OS(=O)(=O)O

{"bond": "O-H", "radicals_formed": "CC(C)OS([O])(=O)=O + hydrogen atom, [H]", "bond_dissociation_enthalpy_kj_per_mol": 455}
{"bond": "C-H", "radicals_formed": "[CH2]C(C)OS(=O)(=O)O + hydrogen atom, [H]", "bond_dissociation_enthalpy_kj_per_mol": 432}
{"bond": "C-H", "radicals_formed": "C[C](C)OS(=O)(=O)O + hydrogen atom, [H]", "bond_dissociation_enthalpy_kj_per_mol": 416}
{"bond": "O-S", "radicals_formed": "CC(C)O[S](=O)=O + hydroxyl radical, [OH]", "bond_dissociation_enthalpy_kj_per_mol": 389}
{"bond": "C-O", "radicals_formed": "isopropyl radical, C[CH]C + [O]S(=O)(=O)O", "bond_dissociation_enthalpy_kj_per_mol": 387}
{"bond": "C-C", "radicals_formed": "methyl radical, [CH3] + C[CH]OS(=O)(=O)O", "bond_dissociation_enthalpy_kj_per_mol": 384}
{"bond": "O-S", "radicals_formed": "CC(C)[O] + O=[S](=O)O", "bond_dissociation_enthalpy_kj_per_mol": 363}

### CC(C)P(=O)(O)O

{"bond": "O-P", "radicals_formed": "CC(C)[P](=O)O + hydroxyl radical, [OH]", "bond_dissociation_enthalpy_kj_per_mol": 506}
{"bond": "O-H", "radicals_formed": "CC(C)P([O])(=O)O + hydrogen atom, [H]", "bond_dissociation_enthalpy_kj_per_mol": 480}
{"bond": "C-H", "radicals_formed": "[CH2]C(C)P(=O)(O)O + hydrogen atom, [H]", "bond_dissociation_enthalpy_kj_per_mol": 424}
{"bond": "C-H", "radicals_formed": "C[C](C)P(=O)(O)O + hydrogen atom, [H]", "bond_dissociation_enthalpy_kj_per_mol": 402}
{"bond": "C-P", "radicals_formed": "isopropyl radical, C[CH]C + O=[P](O)O", "bond_dissociation_enthalpy_kj_per_mol": 377}
{"bond": "C-C", "radicals_formed": "methyl radical, [CH3] + C[CH]P(=O)(O)O", "bond_dissociation_enthalpy_kj_per_mol": 368}

### CC(C)P(C)(C)=O

{"bond": "C-H", "radicals_formed": "[CH2]P(C)(=O)C(C)C + hydrogen atom, [H]", "bond_dissociation_enthalpy_kj_per_mol": 430}
{"bond": "C-H", "radicals_formed": "[CH2]C(C)P(C)(C)=O + hydrogen atom, [H]", "bond_dissociation_enthalpy_kj_per_mol": 421}
{"bond": "C-H", "radicals_formed": "C[C](C)P(C)(C)=O + hydrogen atom, [H]", "bond_dissociation_enthalpy_kj_per_mol": 397}
{"bond": "C-C", "radicals_formed": "methyl radical, [CH3] + C[CH]P(C)(C)=O", "bond_dissociation_enthalpy_kj_per_mol": 362}
{"bond": "C-P", "radicals_formed": "CC(C)[P](C)=O + methyl radical, [CH3]", "bond_dissociation_enthalpy_kj_per_mol": 360}
{"bond": "C-P", "radicals_formed": "isopropyl radical, C[CH]C + C[P](C)=O", "bond_dissociation_enthalpy_kj_per_mol": 344}

### CC(C)S

{"bond": "C-H", "radicals_formed": "[CH2]C(C)S + hydrogen atom, [H]", "bond_dissociation_enthalpy_kj_per_mol": 421}
{"bond": "C-H", "radicals_formed": "C[C](C)S + hydrogen atom, [H]", "bond_dissociation_enthalpy_kj_per_mol": 388}
{"bond": "S-H", "radicals_formed": "CC(C)[S] + hydrogen atom, [H]", "bond_dissociation_enthalpy_kj_per_mol": 367}
{"bond": "C-C", "radicals_formed": "methyl radical, [CH3] + C[CH]S", "bond_dissociation_enthalpy_kj_per_mol": 350}
{"bond": "C-S", "radicals_formed": "isopropyl radical, C[CH]C + sulfanyl radical, [SH]", "bond_dissociation_enthalpy_kj_per_mol": 308}

### CC(C)[N+](=O)[O-]

{"bond": "C-H", "radicals_formed": "[CH2]C(C)[N+](=O)[O-] + hydrogen atom, [H]", "bond_dissociation_enthalpy_kj_per_mol": 431}
{"bond": "C-H", "radicals_formed": "C[C](C)[N+](=O)[O-] + hydrogen atom, [H]", "bond_dissociation_enthalpy_kj_per_mol": 390}
{"bond": "C-C", "radicals_formed": "methyl radical, [CH3] + C[CH][N+](=O)[O-]", "bond_dissociation_enthalpy_kj_per_mol": 365}
{"bond": "C-N", "radicals_formed": "isopropyl radical, C[CH]C + O=[N+][O-]", "bond_dissociation_enthalpy_kj_per_mol": 262}

### CC(C=O)CC(C)(C)C

{"bond": "C-H", "radicals_formed": "[CH2]C(C=O)CC(C)(C)C + hydrogen atom, [H]", "bond_dissociation_enthalpy_kj_per_mol": 424}
{"bond": "C-H", "radicals_formed": "[CH2]C(C)(C)CC(C)C=O + hydrogen atom, [H]", "bond_dissociation_enthalpy_kj_per_mol": 423}
{"bond": "C-H", "radicals_formed": "CC([CH]C(C)(C)C)C=O + hydrogen atom, [H]", "bond_dissociation_enthalpy_kj_per_mol": 410}
{"bond": "C-H", "radicals_formed": "CC([C]=O)CC(C)(C)C + hydrogen atom, [H]", "bond_dissociation_enthalpy_kj_per_mol": 372}
{"bond": "C-C", "radicals_formed": "C[C](C)CC(C)C=O + methyl radical, [CH3]", "bond_dissociation_enthalpy_kj_per_mol": 360}
{"bond": "C-H", "radicals_formed": "C[C](C=O)CC(C)(C)C + hydrogen atom, [H]", "bond_dissociation_enthalpy_kj_per_mol": 357}
{"bond": "C-C", "radicals_formed": "[CH2]C(C)C=O + tert-butyl radical, C[C](C)C", "bond_dissociation_enthalpy_kj_per_mol": 357}
{"bond": "C-C", "radicals_formed": "C[CH]CC(C)(C)C + formyl radical, [CH]=O", "bond_dissociation_enthalpy_kj_per_mol": 338}
{"bond": "C-C", "radicals_formed": "methyl radical, [CH3] + CC(C)(C)C[CH]C=O", "bond_dissociation_enthalpy_kj_per_mol": 325}
{"bond": "C-C", "radicals_formed": "C[CH]C=O + [CH2]C(C)(C)C", "bond_dissociation_enthalpy_kj_per_mol": 324}